Bond dissociation enthalpies (calculated, gas phase, 298.15 K, ±0.4 kcal/mol):

C=CC=CC=CS:

bond: radicals formed | bond dissociation enthalpy (kcal/mol)
- C-C: [CH]=CC=C + [CH]=CS | 118.5
- C-C: vinyl radical, [CH]=C + [CH]=CC=CS | 117.7
- C-H: [CH]=CC=CC=CS + hydrogen atom, [H] | 112.0
- C-H: C=CC=CC=[C]S + hydrogen atom, [H] | 105.2
- C-H: C=C[C]=CC=CS + hydrogen atom, [H] | 104.0
- C-H: C=CC=[C]C=CS + hydrogen atom, [H] | 99.7
- C-H: C=CC=C[C]=CS + hydrogen atom, [H] | 97.8
- C-H: C=[C]C=CC=CS + hydrogen atom, [H] | 95.3
- C-S: [CH]=CC=CC=C + sulfanyl radical, [SH] | 87.8
- S-H: C=CC=CC=C[S] + hydrogen atom, [H] | 74.7

C=CC=CC=CSC:

- C-C: [CH]=CC=C + [CH]=CSC | 118.9
- C-C: vinyl radical, [CH]=C + [CH]=CC=CSC | 116.4
- C-H: [CH]=CC=CC=CSC + hydrogen atom, [H] | 111.2
- C-H: C=C[C]=CC=CSC + hydrogen atom, [H] | 103.9
- C-H: C=CC=CC=[C]SC + hydrogen atom, [H] | 103.7
- C-H: C=CC=[C]C=CSC + hydrogen atom, [H] | 100.5
- C-H: C=CC=C[C]=CSC + hydrogen atom, [H] | 96.5
- C-H: C=[C]C=CC=CSC + hydrogen atom, [H] | 95.5
- C-H: [CH2]SC=CC=CC=C + hydrogen atom, [H] | 93.6
- C-S: [CH]=CC=CC=C + C[S] | 86.3
- C-S: C=CC=CC=C[S] + methyl radical, [CH3] | 61.4

C=CC=CC=O:

- C-C: vinyl radical, [CH]=C + [CH]=CC=O | 117.8
- C-H: C=CC=[C]C=O + hydrogen atom, [H] | 113.4
- C-H: [CH]=CC=CC=O + hydrogen atom, [H] | 112.0
- C-H: C=C[C]=CC=O + hydrogen atom, [H] | 102.7
- C-C: [CH]=CC=C + formyl radical, [CH]=O | 98.8
- C-H: C=[C]C=CC=O + hydrogen atom, [H] | 98.4
- C-H: C=CC=C[C]=O + hydrogen atom, [H] | 90.4